**Calculated bonds broken and formed (gas phase, 298.15 K, bond dissociation enthalpies in kJ/mol, machine-learned potential, ±2 kJ/mol)**

CCC(=O)C=CCCN + BrBr (bromine) -> CCC(=O)C=CCBr + NCBr: ΔH -38.7 kJ/mol
  broken: C-C in CCC(=O)C=CCCN 274.3, Br-Br in BrBr (bromine) 192.5
  formed: C-Br in CCC(=O)C=CCBr 220.4, C-Br in NCBr 285.1